# Computed bond dissociation enthalpy by substituent (isolated molecules, 298.15 K, ±3 kJ/mol)

substituent,molecule,product,bond dissociation enthalpy (kJ/mol)
mercapto,CCc1cccc(S(=O)(=O)NCS)c1,CCc1cccc([S](=O)=O)c1 + [NH]CS,303.9
trifluoromethyl,CCc1cccc(S(=O)(=O)NCC(F)(F)F)c1,CCc1cccc([S](=O)=O)c1 + [NH]CC(F)(F)F,307.6
methylthio,CCc1cccc(S(=O)(=O)NCSC)c1,CCc1cccc([S](=O)=O)c1 + CSC[NH],309.5
methylsulfonyl,CCc1cccc(S(=O)(=O)NCS(C)(=O)=O)c1,CCc1cccc([S](=O)=O)c1 + CS(=O)(=O)C[NH],310.5
hydroxymethyl,CCc1cccc(S(=O)(=O)NCCO)c1,CCc1cccc([S](=O)=O)c1 + [NH]CCO,310.5
isopropyl,CCc1cccc(S(=O)(=O)NCC(C)C)c1,CCc1cccc([S](=O)=O)c1 + CC(C)C[NH],310.7
chloro,CCc1cccc(S(=O)(=O)NCCl)c1,CCc1cccc([S](=O)=O)c1 + [NH]CCl,310.9
methyl,CCNS(=O)(=O)c1cccc(CC)c1,CC[NH] + CCc1cccc([S](=O)=O)c1,310.9
ethyl,CCCNS(=O)(=O)c1cccc(CC)c1,CCC[NH] + CCc1cccc([S](=O)=O)c1,311.0
tert-butyl,CCc1cccc(S(=O)(=O)NCC(C)(C)C)c1,CCc1cccc([S](=O)=O)c1 + CC(C)(C)C[NH],311.1
nitro,CCc1cccc(S(=O)(=O)NC[N+](=O)[O-])c1,CCc1cccc([S](=O)=O)c1 + [NH]C[N+](=O)[O-],311.2
formyl,CCc1cccc(S(=O)(=O)NCC=O)c1,CCc1cccc([S](=O)=O)c1 + [NH]CC=O,311.8
dimethylamino,CCc1cccc(S(=O)(=O)NCN(C)C)c1,CCc1cccc([S](=O)=O)c1 + CN(C)C[NH],312.2
bromo,CCc1cccc(S(=O)(=O)NCBr)c1,CCc1cccc([S](=O)=O)c1 + [NH]CBr,312.9
methoxycarbonyl,CCc1cccc(S(=O)(=O)NCC(=O)OC)c1,CCc1cccc([S](=O)=O)c1 + COC(=O)C[NH],314.6
aminomethyl,CCc1cccc(S(=O)(=O)NCCN)c1,CCc1cccc([S](=O)=O)c1 + [NH]CCN,315.1
acetyl,CCc1cccc(S(=O)(=O)NCC(C)=O)c1,CCc1cccc([S](=O)=O)c1 + CC(=O)C[NH],315.7
hydroxy,CCc1cccc(S(=O)(=O)NCO)c1,CCc1cccc([S](=O)=O)c1 + [NH]CO,316.8
acetamido,CCc1cccc(S(=O)(=O)NCNC(C)=O)c1,CCc1cccc([S](=O)=O)c1 + CC(=O)NC[NH],325.1
acetoxy,CCc1cccc(S(=O)(=O)NCOC(C)=O)c1,CCc1cccc([S](=O)=O)c1 + CC(=O)OC[NH],328.8

substituent,molecule,product,bond dissociation enthalpy (kJ/mol)
vinyl,C=CN1CC(C(C)=O)CC1=O,C=CN1CC(C(C)=O)[CH]C1=O + [H],394.5
phenyl,CC(=O)C1CC(=O)N(c2ccccc2)C1,CC(=O)C1[CH]C(=O)N(c2ccccc2)C1 + [H],395.2
nitro,CC(=O)C1CC(=O)N([N+](=O)[O-])C1,CC(=O)C1[CH]C(=O)N([N+](=O)[O-])C1 + [H],396.1
methoxycarbonyl,COC(=O)N1CC(C(C)=O)CC1=O,COC(=O)N1CC(C(C)=O)[CH]C1=O + [H],396.2
benzyl,CC(=O)C1CC(=O)N(Cc2ccccc2)C1,CC(=O)C1[CH]C(=O)N(Cc2ccccc2)C1 + [H],396.4
tert-butyl,CC(=O)C1CC(=O)N(C(C)(C)C)C1,CC(=O)C1[CH]C(=O)N(C(C)(C)C)C1 + [H],396.4
acetoxy,CC(=O)ON1CC(C(C)=O)CC1=O,CC(=O)ON1CC(C(C)=O)[CH]C1=O + [H],397.1
carbamoyl,CC(=O)C1CC(=O)N(C(N)=O)C1,CC(=O)C1[CH]C(=O)N(C(N)=O)C1 + [H],397.5
trifluoromethyl,CC(=O)C1CC(=O)N(C(F)(F)F)C1,CC(=O)C1[CH]C(=O)N(C(F)(F)F)C1 + [H],397.8
methylsulfonyl,CC(=O)C1CC(=O)N(S(C)(=O)=O)C1,CC(=O)C1[CH]C(=O)N(S(C)(=O)=O)C1 + [H],397.9
methyl,CC(=O)C1CC(=O)N(C)C1,CC(=O)C1[CH]C(=O)N(C)C1 + [H],397.9
aminomethyl,CC(=O)C1CC(=O)N(CN)C1,CC(=O)C1[CH]C(=O)N(CN)C1 + [H],398.1
ethyl,CCN1CC(C(C)=O)CC1=O,CCN1CC(C(C)=O)[CH]C1=O + [H],398.1
amino,CC(=O)C1CC(=O)N(N)C1,CC(=O)C1[CH]C(=O)N(N)C1 + [H],399.1
chloro,CC(=O)C1CC(=O)N(Cl)C1,CC(=O)C1[CH]C(=O)N(Cl)C1 + [H],399.1
bromo,CC(=O)C1CC(=O)N(Br)C1,CC(=O)C1[CH]C(=O)N(Br)C1 + [H],399.4
cyclopropyl,CC(=O)C1CC(=O)N(C2CC2)C1,CC(=O)C1[CH]C(=O)N(C2CC2)C1 + [H],399.5
mercapto,CC(=O)C1CC(=O)N(S)C1,CC(=O)C1[CH]C(=O)N(S)C1 + [H],399.6
H,CC(=O)C1CNC(=O)C1,CC(=O)C1[CH]C(=O)NC1 + [H],400.2
formyl,CC(=O)C1CC(=O)N(C=O)C1,CC(=O)C1[CH]C(=O)N(C=O)C1 + [H],401.3